## Calculated conformers (gas phase, atoms numbered as in the SMILES, hydrogens last, machine-learned potential, ±0.1 kcal/mol)

### COC(=O)OB(O)c1nc(NN)ns1

| conformer | shape | relative energy (kcal/mol) |
| --- | --- | --- |
| 1 | C1-O2-C3-O4 0°; O2-C3-O5-B6 179°; C3-O5-B6-O7 -1°; O5-B6-O7-H18 1°; O5-B6-C8-N9 -2°; hydrogen bond O7-H···O4 1.87 Å | 0.00 |
| 2 | C1-O2-C3-O4 0°; O2-C3-O5-B6 -179°; C3-O5-B6-O7 0°; O5-B6-O7-H18 0°; O5-B6-C8-N9 3°; hydrogen bond O7-H···O4 1.88 Å | 1.25 |
| 3 | C1-O2-C3-O4 6°; O2-C3-O5-B6 65°; C3-O5-B6-O7 -169°; O5-B6-O7-H18 3°; O5-B6-C8-N9 6° | 5.78 |
| 4 | C1-O2-C3-O4 1°; O2-C3-O5-B6 144°; C3-O5-B6-O7 158°; O5-B6-O7-H18 172°; O5-B6-C8-N9 -32° | 6.20 |
| 5 | C1-O2-C3-O4 7°; O2-C3-O5-B6 55°; C3-O5-B6-O7 -167°; O5-B6-O7-H18 -172°; O5-B6-C8-N9 22° | 6.78 |

### Cc1cc2nc(S(C)(=O)=O)cnc2cc1C(=O)OC#N

| conformer | shape | relative energy (kcal/mol) |
| --- | --- | --- |
| 1 | N5-C6-S7-C8 -31°; C14-C15-C16-O17 172°; C15-C16-O18-C19 179° | 0.00 |
| 2 | N5-C6-S7-C8 12°; C14-C15-C16-O17 176°; C15-C16-O18-C19 179° | 0.00 |
| 3 | N5-C6-S7-C8 32°; C14-C15-C16-O17 -24°; C15-C16-O18-C19 -180° | 1.98 |

### C=C(C)CC(O)(O)C1CC1

| conformer | shape | relative energy (kcal/mol) |
| --- | --- | --- |
| 1 | C1-C2-C4-C5 92°; C2-C4-C5-O6 -56°; C4-C5-O6-H18 45°; C4-C5-O7-H19 178°; C4-C5-C8-C9 157° | 0.00 |
| 2 | C1-C2-C4-C5 91°; C2-C4-C5-O6 65°; C4-C5-O6-H18 -164°; C4-C5-O7-H19 43°; C4-C5-C8-C9 -149° | 1.01 |
| 3 | C1-C2-C4-C5 102°; C2-C4-C5-O6 -177°; C4-C5-O6-H18 -61°; C4-C5-O7-H19 -173°; C4-C5-C8-C9 -158° | 1.79 |
| 4 | C1-C2-C4-C5 110°; C2-C4-C5-O6 65°; C4-C5-O6-H18 66°; C4-C5-O7-H19 168°; C4-C5-C8-C9 166° | 2.26 |
| 5 | C1-C2-C4-C5 30°; C2-C4-C5-O6 50°; C4-C5-O6-H18 -48°; C4-C5-O7-H19 -174°; C4-C5-C8-C9 -159° | 2.30 |